Bond dissociation enthalpies (computed, isolated molecules, 298.15 K, from a machine-learned potential, ±0.5 kcal/mol):

**c1cnc(C2CO2)nc1**

| bond | radicals formed | bond dissociation enthalpy (kcal/mol) |
| --- | --- | --- |
| C-H | c1cnc([C]2CO2)nc1 + [H] | 98.2 |
| C-H | [CH]1OC1c1ncccn1 + [H] | 103.7 |
| C-H | [c]1ccnc(C2CO2)n1 + [H] | 106.5 |
| C-C | [c]1ncccn1 + [CH]1CO1 | 107.0 |
| C-H | [c]1cnc(C2CO2)nc1 + [H] | 114.8 |

**c1cncnc1**

| bond | radicals formed | bond dissociation enthalpy (kcal/mol) |
| --- | --- | --- |
| C-H | [c]1ccncn1 + [H] | 106.6 |
| C-H | [c]1ncccn1 + [H] | 108.9 |
| C-H | [c]1cncnc1 + [H] | 114.1 |

**C#CCc1cnc[nH]1**

| bond | radicals formed | bond dissociation enthalpy (kcal/mol) |
| --- | --- | --- |
| C-H | C#C[CH]c1cnc[nH]1 + [H] | 77.2 |
| N-H | C#CCC1=CN=C[N]1 + [H] | 93.7 |
| C-C | C#C[CH2] + [c]1cnc[nH]1 | 99.3 |
| C-C | [C]#C + [CH2]c1cnc[nH]1 | 110.6 |
| C-H | C#CCc1cn[c][nH]1 + [H] | 116.7 |
| C-H | C#CCc1[c]nc[nH]1 + [H] | 117.4 |
| C-H | [C]#CCc1cnc[nH]1 + [H] | 133.4 |

**C#Cc1cnc[nH]1**

| bond | radicals formed | bond dissociation enthalpy (kcal/mol) |
| --- | --- | --- |
| N-H | C#CC1=CN=C[N]1 + [H] | 94.4 |
| C-H | C#Cc1cn[c][nH]1 + [H] | 116.8 |
| C-H | C#Cc1[c]nc[nH]1 + [H] | 118.1 |
| C-H | [C]#Cc1cnc[nH]1 + [H] | 124.7 |
| C-C | [C]#C + [c]1cnc[nH]1 | 147.7 |

**C=CCc1cnc[nH]1**

| bond | radicals formed | bond dissociation enthalpy (kcal/mol) |
| --- | --- | --- |
| C-H | C=C[CH]c1cnc[nH]1 + [H] | 79.4 |
| C-C | [CH]=C + [CH2]c1cnc[nH]1 | 87.4 |
| N-H | C=CCC1=CN=C[N]1 + [H] | 93.8 |
| C-C | [CH2]C=C + [c]1cnc[nH]1 | 97.1 |
| C-H | C=[C]Cc1cnc[nH]1 + [H] | 108.7 |
| C-H | [CH]=CCc1cnc[nH]1 + [H] | 111.3 |
| C-H | C=CCc1cn[c][nH]1 + [H] | 116.4 |
| C-H | C=CCc1[c]nc[nH]1 + [H] | 117.5 |